**Reaction thermochemistry (computed, gas phase, 298.15 K, ±3 kJ/mol)**

| reaction | type | ΔH (kJ/mol) |
| --- | --- | --- |
| CS(=O)(=O)COCCc1ccccc1 + O[N+](=O)[O-] ⇌ CS(=O)(=O)COCCc1cccc([N+](=O)[O-])c1 + O | nitration of the aromatic ring with nitric acid | -119.1 |
| CS(=O)(=O)COCCc1ccccc1 + ClCl ⇌ CS(=O)(=O)COCC(Cl)c1ccccc1 + Cl | chlorination of a saturated carbon | -119.9 |
| CS(=O)(=O)COCCc1ccccc1 + ClCl ⇌ CS(=O)(=O)COCCc1ccccc1Cl + Cl | chlorination of the aromatic ring | -121.4 |
| CS(=O)(=O)COCCc1ccccc1 + C ⇌ CCc1ccccc1 + COCS(C)(=O)=O | exchange of groups with methane | 33.2 |
| CS(=O)(=O)COCCl + ClCl ⇌ CS(=O)(=O)C(Cl)OCCl + Cl | chlorination of a saturated carbon | -107.9 |
| CS(=O)(=O)COCCl + O ⇌ CS(=O)(=O)COCO + Cl | exchange of chlorine for hydroxyl | -7.8 |
| CS(=O)(=O)COCCl + ClCl ⇌ O=S(=O)(CCl)COCCl + Cl | chlorination of a saturated carbon | -85.1 |
| CS(=O)(=O)COCS + ClCl ⇌ CS(=O)(=O)C(Cl)OCS + Cl | chlorination of a saturated carbon | -111.3 |
| CS(=O)(=O)COCS + ClCl ⇌ O=S(=O)(CCl)COCS + Cl | chlorination of a saturated carbon | -93.1 |
| CS(=O)(=O)COC[N+](=O)[O-] + ClCl ⇌ CS(=O)(=O)C(Cl)OC[N+](=O)[O-] + Cl | chlorination of a saturated carbon | -114.9 |
| CS(=O)(=O)COC[N+](=O)[O-] + ClCl ⇌ CS(=O)(=O)COC(Cl)[N+](=O)[O-] + Cl | chlorination of a saturated carbon | -109.6 |
| CS(=O)(=O)COC[N+](=O)[O-] + 3 [H][H] ⇌ CS(=O)(=O)COCN + 2 O | reduction of the nitro group with hydrogen | -469.3 |